Relaxed molecules: computed positions (Å); atoms in no particular order

26
C11H11NO2S
H -2.612 -3.224 0.291
H 3.144 -0.201 -0.811
N -3.962 -1.191 2.604
C 3.111 0.847 -0.542
C -1.991 -0.198 1.637
C -2.712 -2.341 0.908
H 4.973 0.833 0.435
C -1.788 -1.297 0.797
H 4.094 2.458 0.397
H 0.887 2.399 -3.886
O 1.079 2.586 -2.958
H -3.239 0.648 3.160
C 4.112 1.409 0.130
C 0.221 -0.543 -0.571
C 1.622 1.471 -2.446
H -0.647 -2.401 -0.653
C 1.898 1.607 -0.967
H -4.482 -3.048 1.890
H 1.996 2.664 -0.721
H -1.322 0.649 1.644
C -3.763 -2.244 1.806
H 0.925 -0.845 -1.334
C -3.075 -0.198 2.506
O 1.837 0.479 -3.092
C -0.702 -1.434 -0.169
S 0.393 1.114 -0.051

Bonds of each atom but hydrogen, with their lengths:
N3: C21 1.336, C23 1.335
C4: H2 1.082, C13 1.330, C17 1.493
C5: C8 1.398, H20 1.079, C23 1.389
C6: H1 1.082, C8 1.399, C21 1.386
C8: C5 1.398, C6 1.399, C25 1.460
O11: H10 0.966, C15 1.342
C13: C4 1.330, H7 1.080, H9 1.083
C14: H22 1.081, C25 1.344, S26 1.745
C15: O11 1.342, C17 1.511, O24 1.203
C17: C4 1.493, C15 1.511, H19 1.090, S26 1.830
C21: N3 1.336, C6 1.386, H18 1.082
C23: N3 1.335, C5 1.389, H12 1.082
O24: C15 1.203
C25: C8 1.460, C14 1.344, H16 1.083
S26: C14 1.745, C17 1.830

Double bonds: C4=C13, C14=C25, C15=O24
Aromatic bonds: N3:C21, N3:C23, C5:C8, C5:C23, C6:C8, C6:C21

SMILES: C=C[C@H](S/C=C\c1ccncc1)C(=O)O

Atoms in the order of the SMILES: C13, C4, C17, S26, C14, C25, C8, C6, C21, N3, C23, C5, C15, O24, O11

26
C9H10N2O5
C 2.341 -2.464 -1.012
H 2.013 -0.592 0.815
C 1.151 -1.492 -0.949
H -0.412 3.408 1.023
C -0.661 2.363 0.937
C 1.048 -1.001 0.510
H 0.845 -1.877 1.123
O 3.518 -1.894 -1.253
C -2.362 0.633 0.869
H -1.645 -1.369 0.642
C 0.317 1.385 0.797
O -4.191 2.614 1.131
C -1.986 1.964 0.969
H 1.359 1.675 0.779
C -1.373 -0.329 0.731
N 1.420 -0.378 -1.824
H 3.317 -0.971 -1.491
N -3.028 2.988 1.116
C -0.024 0.035 0.693
H 1.235 -0.651 -2.782
O -0.008 -2.195 -1.326
O -2.667 4.152 1.213
H 0.806 0.397 -1.608
H -3.407 0.372 0.899
O 2.199 -3.642 -0.815
H 0.191 -3.131 -1.187

Bonds of each atom but hydrogen, with their lengths:
C1: C3 1.538, O8 1.330, O25 1.203
C3: C1 1.538, C6 1.543, N16 1.442, O21 1.407
C5: H4 1.078, C11 1.390, C13 1.384
C6: H2 1.092, C3 1.543, H7 1.088, C19 1.502
O8: C1 1.330, H17 0.974
C9: C13 1.387, C15 1.387, H24 1.078
C11: C5 1.390, H14 1.082, C19 1.396
O12: N18 1.222
C13: C5 1.384, C9 1.387, N18 1.468
C15: C9 1.387, H10 1.079, C19 1.398
N16: C3 1.442, H20 1.013, H23 1.012
N18: O12 1.222, C13 1.468, O22 1.223
C19: C6 1.502, C11 1.396, C15 1.398
O21: C3 1.407, H26 0.967
O22: N18 1.223
O25: C1 1.203

Double bonds: C1=O25, O12=N18
Aromatic bonds: C5:C11, C5:C13, C9:C13, C9:C15, C11:C19, C15:C19

SMILES: N[C@](O)(Cc1ccc([N+](=O)[O-])cc1)C(=O)O

Atoms in the order of the SMILES: N16, C3, O21, C6, C19, C11, C5, C13, N18, O12, O22, C9, C15, C1, O25, O8

23
C8H10F2O2S
H 3.406 0.197 -1.690
H 1.673 0.554 -1.943
H 1.205 -0.692 2.043
C -0.577 -0.909 -0.942
O 3.015 -1.755 0.332
C -1.299 1.076 0.393
C -1.353 0.167 -0.798
H -2.079 0.407 -1.562
H -1.076 2.098 0.065
H 0.320 -2.355 0.358
C 2.425 0.243 -1.223
H 2.445 0.898 -0.356
C -0.287 0.646 1.412
H -3.040 0.215 1.410
H -0.661 -1.533 -1.821
C -2.673 1.170 1.034
F -2.642 2.052 2.066
S 2.082 -1.407 -0.699
C 0.492 -0.427 1.274
H -0.212 1.249 2.308
O 1.955 -2.232 -1.864
C 0.450 -1.307 0.067
F -3.570 1.647 0.133

Bonds of each atom but hydrogen, with their lengths:
C4: C7 1.334, H15 1.081, C22 1.494
O5: S18 1.433
C6: C7 1.499, H9 1.096, C13 1.499, C16 1.519
C7: C4 1.334, C6 1.499, H8 1.081
C11: H1 1.087, H2 1.087, H12 1.087, S18 1.765
C13: C6 1.499, C19 1.333, H20 1.083
C16: C6 1.519, H14 1.090, F17 1.358, F23 1.358
F17: C16 1.358
S18: O5 1.433, C11 1.765, O21 1.433, C22 1.806
C19: H3 1.082, C13 1.333, C22 1.494
O21: S18 1.433
C22: C4 1.494, H10 1.095, S18 1.806, C19 1.494
F23: C16 1.358

Double bonds: C4=C7, O5=S18, C13=C19, S18=O21

SMILES: CS(=O)(=O)[C@@H]1C=C[C@@H](C(F)F)C=C1

Atoms in the order of the SMILES: C11, S18, O21, O5, C22, C4, C7, C6, C16, F17, F23, C13, C19

24
C11H12O
H -1.976 2.053 -0.318
C -3.841 -3.096 0.693
H 1.031 -0.425 -2.306
H 0.395 -0.554 0.057
H 2.152 2.760 1.834
H -2.499 -0.322 -1.135
C 0.813 0.380 -0.336
C -2.447 -0.871 0.892
H 2.338 0.406 1.246
C -2.164 -0.065 -0.138
H -1.106 1.357 1.058
H 2.054 0.970 -1.974
C -3.204 -2.072 0.770
C 1.671 0.038 -1.556
C 1.623 1.045 0.742
H 0.825 2.982 0.560
H -2.098 -0.613 1.886
H 4.472 -2.260 -0.686
C -1.382 1.201 0.011
O -0.228 1.207 -0.820
C 1.526 2.333 1.064
H -4.405 -3.991 0.616
C 2.776 -0.857 -1.228
C 3.675 -1.604 -0.933

Bonds of each atom but hydrogen, with their lengths:
C2: C13 1.208, H22 1.061
C7: H4 1.096, C14 1.530, C15 1.503, O20 1.415
C8: C10 1.338, C13 1.425, H17 1.085
C10: H6 1.083, C8 1.338, C19 1.495
C13: C2 1.208, C8 1.425
C14: H3 1.089, C7 1.530, H12 1.091, C23 1.459
C15: C7 1.503, H9 1.083, C21 1.331
C19: H1 1.089, C10 1.495, H11 1.094, O20 1.422
O20: C7 1.415, C19 1.422
C21: H5 1.080, C15 1.331, H16 1.080
C23: C14 1.459, C24 1.206
C24: H18 1.061, C23 1.206

Double bonds: C8=C10, C15=C21
Triple bonds: C2#C13, C23#C24

SMILES: C#C/C=C/CO[C@H](C=C)CC#C

Atoms in the order of the SMILES: C2, C13, C8, C10, C19, O20, C7, C15, C21, C14, C23, C24

20
C7H9FO2S
C 2.023 -2.002 1.052
C -0.846 0.327 -1.654
H -2.628 2.097 -1.070
O -1.822 2.205 -0.558
H 1.005 -3.430 2.382
C 1.725 -0.703 0.554
S -0.242 -1.362 2.035
H -0.374 -0.647 -1.561
H -0.320 2.057 -2.198
H 2.923 -2.549 0.818
H -2.045 0.248 0.106
C -0.131 1.078 0.651
O 0.005 1.158 -2.332
F -2.016 0.146 -2.398
C -1.287 0.910 -0.322
H 2.365 -0.144 -0.113
H 0.612 1.737 0.200
H -0.516 1.579 1.539
C 0.527 -0.219 1.001
C 1.041 -2.485 1.866

Bonds of each atom but hydrogen, with their lengths:
C1: C6 1.423, H10 1.079, C20 1.364
C2: H8 1.086, O13 1.369, F14 1.398, C15 1.519
O4: H3 0.961, C15 1.421
C6: C1 1.423, H16 1.080, C19 1.367
S7: C19 1.722, C20 1.713
C12: C15 1.520, H17 1.091, H18 1.090, C19 1.496
O13: C2 1.369, H9 0.965
F14: C2 1.398
C15: C2 1.519, O4 1.421, H11 1.094, C12 1.520
C19: C6 1.367, S7 1.722, C12 1.496
C20: C1 1.364, H5 1.077, S7 1.713

Aromatic bonds: C1:C6, C1:C20, C6:C19, S7:C19, S7:C20

SMILES: O[C@H](F)[C@H](O)Cc1cccs1

Atoms in the order of the SMILES: O13, C2, F14, C15, O4, C12, C19, C6, C1, C20, S7

26
C9H15OP
H -1.052 2.500 0.655
H -1.804 -2.982 -1.612
C -2.304 0.693 0.737
H 1.236 3.197 0.881
C -1.945 -0.643 0.153
H 2.709 -0.199 -0.400
H 2.336 2.361 -0.234
C -0.120 -1.722 -1.189
H -1.739 1.999 -0.889
H 2.742 2.516 1.487
H 0.442 1.044 -1.186
C -0.807 -3.064 -1.180
C -0.737 -0.613 -0.435
H 3.258 -0.226 1.294
H -2.582 -1.513 0.216
H -0.920 -3.428 -0.159
C -1.305 1.635 0.043
O 0.906 -1.543 -1.821
C 1.928 2.363 0.779
C -0.090 0.741 -0.283
H -2.153 0.679 1.819
P 1.080 0.779 1.167
C 2.406 -0.371 0.631
H 2.077 -1.404 0.730
H -0.218 -3.767 -1.760
H -3.344 0.967 0.557

Bonds of each atom but hydrogen, with their lengths:
C3: C5 1.502, C17 1.539, H21 1.093, H26 1.090
C5: C3 1.502, C13 1.344, H15 1.080
C8: C12 1.508, C13 1.476, O18 1.218
C12: H2 1.090, C8 1.508, H16 1.090, H25 1.085
C13: C5 1.344, C8 1.476, C20 1.508
C17: H1 1.089, C3 1.539, H9 1.091, C20 1.543
O18: C8 1.218
C19: H4 1.088, H7 1.092, H10 1.090, P22 1.838
C20: H11 1.091, C13 1.508, C17 1.543, P22 1.864
P22: C19 1.838, C20 1.864, C23 1.835
C23: H6 1.088, H14 1.089, P22 1.835, H24 1.089

Double bonds: C5=C13, C8=O18

SMILES: CC(=O)C1=CCC[C@H]1P(C)C

Atoms in the order of the SMILES: C12, C8, O18, C13, C5, C3, C17, C20, P22, C19, C23

30
C13H15NO
C -0.403 0.738 -0.654
H -2.513 2.464 -0.432
H -4.292 0.986 -1.144
C -0.677 1.985 1.530
C -1.195 0.084 -1.756
C 1.759 -2.242 0.340
H 2.180 1.535 -0.279
N 4.131 -2.446 0.813
C -2.665 1.552 0.150
H -0.030 1.702 -1.010
H -0.296 -1.944 -0.164
H 3.909 -3.279 1.334
O 0.230 2.738 1.270
H 1.637 -3.305 0.508
H -3.781 -0.284 -0.057
H -3.002 -0.546 -2.594
H -3.250 1.821 1.032
C 3.018 -1.660 0.495
H -1.452 0.070 1.110
H 4.127 0.172 0.366
C -3.410 0.526 -0.693
H -0.617 -0.327 -2.575
C -1.292 1.007 0.563
C 0.798 -0.100 -0.273
C 0.670 -1.470 -0.039
C 3.156 -0.294 0.258
C -2.525 -0.033 -1.767
H -1.155 2.013 2.528
H 4.880 -1.935 1.251
C 2.059 0.472 -0.118

Bonds of each atom but hydrogen, with their lengths:
C1: C5 1.506, H10 1.093, C23 1.531, C24 1.513
C4: O13 1.207, C23 1.507, H28 1.107
C5: C1 1.506, H22 1.083, C27 1.335
C6: H14 1.083, C18 1.396, C25 1.388
N8: H12 1.007, C18 1.399, H29 1.007
C9: H2 1.093, H17 1.092, C21 1.523, C23 1.534
O13: C4 1.207
C18: C6 1.396, N8 1.399, C26 1.393
C21: H3 1.092, C9 1.523, H15 1.095, C27 1.500
C23: C1 1.531, C4 1.507, C9 1.534, H19 1.097
C24: C1 1.513, C25 1.396, C30 1.393
C25: C6 1.388, H11 1.083, C24 1.396
C26: C18 1.393, H20 1.082, C30 1.390
C27: C5 1.335, H16 1.084, C21 1.500
C30: H7 1.082, C24 1.393, C26 1.390

Double bonds: C4=O13, C5=C27
Aromatic bonds: C6:C18, C6:C25, C18:C26, C24:C25, C24:C30, C26:C30

SMILES: Nc1ccc([C@H]2C=CCC[C@@H]2C=O)cc1

Atoms in the order of the SMILES: N8, C18, C6, C25, C24, C1, C5, C27, C21, C9, C23, C4, O13, C30, C26

14
C4H7BrO2
H -2.026 0.955 0.475
C 1.814 -0.017 0.989
Br 1.099 1.715 1.585
H -2.745 -0.319 -0.547
H 2.755 -0.133 1.509
H 1.409 0.284 -2.242
C -2.093 -0.120 0.306
H -0.902 -0.111 -1.926
O -0.801 -0.668 0.081
C -0.238 -0.229 -1.078
H 1.065 -0.740 1.283
C 1.060 0.020 -1.258
O 2.095 -0.032 -0.365
H -2.491 -0.607 1.189

Bonds of each atom but hydrogen, with their lengths:
C2: Br3 1.966, H5 1.081, H11 1.082, O13 1.383
Br3: C2 1.966
C7: H1 1.090, H4 1.092, O9 1.421, H14 1.084
O9: C7 1.421, C10 1.361
C10: H8 1.083, O9 1.361, C12 1.334
C12: H6 1.077, C10 1.334, O13 1.368
O13: C2 1.383, C12 1.368

Double bond: C10=C12

SMILES: CO/C=C\OCBr

Atoms in the order of the SMILES: C7, O9, C10, C12, O13, C2, Br3